Geometry and vibrations, computed (isolated molecules, Å, at the energy minimum)

**OB(O)C1CN(CNc2cc[nH]c2)C1, C8H14BN3O2**

28
OB(O)C1CN(CNc2cc[nH]c2)C1
H -1.036 -1.920 -0.162
N -0.529 -0.041 2.076
H -2.184 0.086 0.848
H 1.190 -1.807 3.557
O 0.949 -0.207 -2.349
H 0.192 0.525 2.493
H 1.361 2.426 -4.008
B 0.877 1.111 -2.661
C 0.756 -2.118 2.622
N -0.562 0.846 -0.172
O 1.441 1.488 -3.846
C 0.896 -3.351 2.033
C -1.239 1.583 -1.255
H 0.187 3.168 -1.982
H -1.582 1.625 1.497
H 0.518 -0.360 -1.495
C -0.089 -1.342 1.780
H 0.316 2.696 0.452
H 0.112 -4.115 0.235
H 1.451 -4.216 2.346
H -1.884 2.384 -0.869
H 1.521 1.441 0.026
C 0.532 1.837 -0.198
C 0.155 2.124 -1.676
H -1.801 0.964 -1.954
C -0.433 -2.127 0.703
N 0.165 -3.355 0.884
C -1.280 0.656 1.074

Vibrational wavenumbers, cm⁻¹: 30, 38, 56, 78, 118, 148, 206, 242, 279, 305, 314, 372, 411, 420, 488, 535, 546, 571, 626, 649, 682, 685, 698, 724, 756, 778, 809, 840, 884, 900, 911, 966, 991, 1007, 1019, 1052, 1060, 1076, 1082, 1112, 1121, 1129, 1163, 1170, 1191, 1210, 1225, 1270, 1274, 1285, 1308, 1323, 1333, 1402, 1414, 1418, 1462, 1487, 1492, 1505, 1510, 1536, 1550, 1633, 2964, 2965, 2975, 3058, 3079, 3085, 3092, 3247, 3274, 3278, 3582, 3661, 3704, 3906
Zero-point energy: 615 kJ/mol
Entropy at 298.15 K (vibrations below 60 cm^-1 counted as 60): 480.4 J/(mol K)
Rotational constants (GHz): 1.229, 0.399, 0.333

**OB(O)[C@H]1CN[C@H]2CCCC[C@@H](CSc3nnns3)[C@H]2C1, C12H21BN4O2S2**

42
OB(O)[C@H]1CN[C@H]2CCCC[C@@H](CSc3nnns3)[C@H]2C1
C -0.827 1.048 2.420
C 0.319 -1.919 -0.815
H 1.899 -2.195 -2.246
H -2.367 0.160 -1.539
C 2.630 -0.747 -0.847
C 0.605 1.564 2.552
H 1.964 -0.737 1.219
H 2.561 -0.033 -1.672
H -0.193 -2.712 -1.366
H 3.110 0.521 0.818
S -2.090 -1.658 -3.044
H -1.426 1.895 2.060
H 0.116 -0.124 -1.992
H 1.389 1.555 -0.705
C 1.131 1.025 0.217
B -1.424 0.587 3.806
N -1.176 0.972 -6.064
C -0.278 0.452 0.026
N -1.409 0.844 -3.841
C -1.676 -0.405 -4.160
O -1.922 -0.673 3.944
H 0.659 2.397 3.256
C -0.856 -0.047 1.352
H -1.880 -0.400 1.214
H 1.239 0.760 2.958
H -0.887 1.309 -0.284
H 2.232 -2.857 -0.665
C -1.832 -0.786 -1.476
N 1.063 2.054 1.259
H -2.266 -0.820 4.829
H -1.123 2.278 4.745
C -0.359 -0.579 -1.119
H -2.334 -1.425 -0.748
C 2.238 -0.020 0.441
C 1.803 -1.993 -1.177
H 0.183 -2.157 0.240
H 3.680 -1.040 -0.796
O -1.474 1.403 4.906
N -1.134 1.581 -4.948
H -0.291 -0.903 1.727
H 1.976 2.480 1.359
S -1.574 -0.656 -5.845

Vibrational wavenumbers, cm⁻¹: 7, 19, 29, 47, 54, 74, 94, 99, 153, 174, 187, 203, 233, 237, 256, 272, 289, 328, 334, 336, 367, 409, 435, 450, 463, 496, 514, 523, 537, 556, 583, 614, 620, 631, 649, 666, 712, 734, 764, 775, 803, 812, 851, 893, 904, 918, 922, 945, 951, 958, 999, 1013, 1016, 1031, 1037, 1040, 1067, 1073, 1090, 1114, 1121, 1134, 1147, 1157, 1178, 1186, 1198, 1214, 1231, 1243, 1258, 1271, 1288, 1293, 1310, 1314, 1318, 1336, 1346, 1349, 1364, 1370, 1380, 1388, 1392, 1395, 1408, 1415, 1415, 1420, 1428, 1454, 1483, 1490, 1493, 1498, 1508, 1509, 1513, 2938, 2990, 3007, 3018, 3020, 3022, 3027, 3036, 3039, 3042, 3050, 3059, 3060, 3066, 3075, 3081, 3093, 3124, 3516, 3847, 3890
Zero-point energy: 913 kJ/mol
Entropy at 298.15 K (vibrations below 60 cm^-1 counted as 60): 617.0 J/(mol K)
Rotational constants (GHz): 0.465, 0.125, 0.119

**OB(O)[C@H]1CN[C@H]2CCCC[C@@H](CSc3nnns3)[C@@H]2C1, C12H21BN4O2S2**

42
OB(O)[C@H]1CN[C@H]2CCCC[C@@H](CSc3nnns3)[C@@H]2C1
S 3.174 -0.248 -0.125
H -1.470 -1.641 3.522
C -0.749 1.536 -0.481
H 2.942 1.760 1.069
H 0.602 1.824 1.604
H -2.298 2.024 -1.882
N -2.074 -0.952 -0.309
H -1.404 -2.615 1.360
N 2.098 0.263 -3.819
C 2.826 -0.293 -1.819
H 0.566 -0.359 4.403
H -3.508 -0.194 -1.617
C -2.793 0.188 -0.887
H 0.396 -0.294 -0.501
H 0.018 2.160 -0.942
C 2.244 1.220 0.430
N 2.178 0.615 -2.509
O -0.678 1.287 -3.806
B -1.043 0.469 -2.784
H -0.514 0.533 3.365
H 2.108 0.614 2.979
C -1.783 1.122 -1.543
H 2.050 1.819 -0.456
C 0.971 0.868 1.210
H -3.357 0.728 -0.112
H 1.852 -0.893 2.133
C -0.501 -1.603 3.020
H -1.245 2.149 0.282
C 0.200 -0.294 3.378
H -0.055 0.865 -4.405
S 3.329 -1.590 -2.808
C -0.106 0.340 0.238
C -1.220 -0.546 0.816
H -2.740 -1.637 0.026
C -0.699 -1.795 1.518
H -1.815 0.050 1.529
H -1.084 -1.270 -2.002
C 1.357 0.033 2.438
H 0.234 -2.105 1.042
H 0.083 -2.441 3.407
N 2.642 -0.838 -4.149
O -0.737 -0.861 -2.814

Vibrational wavenumbers, cm⁻¹: 24, 39, 56, 78, 88, 99, 122, 139, 158, 191, 205, 230, 236, 265, 271, 287, 304, 336, 353, 356, 386, 412, 449, 454, 486, 495, 499, 531, 552, 575, 604, 636, 648, 658, 690, 706, 715, 763, 784, 800, 824, 869, 880, 885, 920, 924, 932, 952, 966, 986, 996, 1007, 1032, 1033, 1049, 1059, 1066, 1098, 1109, 1111, 1132, 1142, 1150, 1159, 1161, 1168, 1200, 1222, 1245, 1250, 1263, 1270, 1272, 1297, 1304, 1309, 1316, 1331, 1337, 1347, 1365, 1371, 1381, 1385, 1390, 1395, 1403, 1408, 1413, 1427, 1463, 1466, 1478, 1490, 1494, 1495, 1509, 1512, 1515, 2920, 2945, 2987, 2992, 3020, 3026, 3028, 3031, 3036, 3055, 3061, 3064, 3070, 3074, 3074, 3075, 3086, 3142, 3516, 3567, 3818
Zero-point energy: 916 kJ/mol
Entropy at 298.15 K (vibrations below 60 cm^-1 counted as 60): 592.3 J/(mol K)
Rotational constants (GHz): 0.356, 0.244, 0.177

**OB(O)[C@H]1CNC[C@H]2COS[C@H]21, C6H12BNO3S**

24
OB(O)[C@H]1CNC[C@H]2COS[C@H]21
C 0.935 0.538 -0.863
C 0.132 -0.413 1.449
H -0.187 2.320 -1.367
O -1.142 -0.501 -1.994
H 1.881 0.891 -1.280
H -1.104 -1.760 0.254
H -1.146 -2.087 2.013
O 0.559 -2.677 1.092
H 2.130 0.188 0.904
H -0.347 1.571 2.109
H 0.606 -0.509 2.428
H 0.399 -1.205 -3.699
H -1.806 2.024 0.246
B 0.204 -0.300 -2.006
O 0.942 -0.725 -3.070
C 0.088 1.753 -0.479
H -1.512 -0.025 -1.229
H -1.738 0.487 2.011
S 1.665 -2.018 0.021
H 0.646 2.425 0.189
C -0.525 -1.759 1.181
C -0.815 0.780 1.508
C 1.271 -0.268 0.412
N -1.136 1.270 0.171

Vibrational wavenumbers, cm⁻¹: 70, 110, 117, 136, 237, 258, 285, 297, 320, 388, 424, 443, 515, 537, 579, 621, 659, 683, 722, 754, 792, 825, 887, 896, 925, 953, 971, 998, 1033, 1040, 1066, 1090, 1111, 1144, 1162, 1173, 1194, 1216, 1248, 1255, 1272, 1320, 1329, 1345, 1355, 1366, 1400, 1415, 1430, 1459, 1476, 1505, 1509, 1518, 2955, 2971, 3042, 3047, 3055, 3070, 3072, 3085, 3117, 3530, 3555, 3848
Zero-point energy: 521 kJ/mol
Entropy at 298.15 K (vibrations below 60 cm^-1 counted as 60): 424.9 J/(mol K)
Rotational constants (GHz): 1.017, 0.915, 0.629

**OB(O)[C@H]1CNC[C@H]2COS[C@@H]21, C6H12BNO3S**

24
OB(O)[C@H]1CNC[C@H]2COS[C@@H]21
H -1.510 1.151 -0.931
O -3.045 0.659 1.752
C -0.941 -0.193 0.652
C -1.559 0.069 -0.729
N -0.880 -0.706 -1.764
H -1.061 -1.262 0.868
S 1.637 -0.272 1.899
H -0.090 1.274 2.744
C 0.541 0.112 0.524
H -3.406 1.173 2.477
O 2.966 -0.013 0.918
C 0.531 -0.362 -1.902
H -2.610 -0.214 -0.717
O -1.051 1.321 2.774
H 1.007 -1.753 -0.370
H 2.999 0.425 -1.073
C 1.200 -0.700 -0.583
H 0.693 0.705 -2.124
H 0.676 1.179 0.305
H -1.355 -0.584 -2.648
B -1.684 0.634 1.782
H 0.954 -0.944 -2.720
H 3.298 -1.286 -0.684
C 2.689 -0.414 -0.449

Vibrational wavenumbers, cm⁻¹: 62, 81, 108, 129, 172, 219, 266, 304, 351, 358, 394, 428, 496, 506, 536, 572, 617, 637, 674, 728, 786, 796, 857, 914, 927, 945, 970, 1006, 1030, 1047, 1072, 1096, 1124, 1138, 1149, 1172, 1183, 1204, 1219, 1241, 1286, 1304, 1326, 1345, 1354, 1382, 1385, 1403, 1426, 1428, 1484, 1502, 1510, 1521, 2930, 2936, 2995, 3019, 3049, 3062, 3081, 3105, 3111, 3545, 3770, 3853
Zero-point energy: 518 kJ/mol
Entropy at 298.15 K (vibrations below 60 cm^-1 counted as 60): 438.1 J/(mol K)
Rotational constants (GHz): 1.126, 0.724, 0.463

**OB(O)[C@H]1CNC[C@@H]2COS[C@H]21, C6H12BNO3S**

24
OB(O)[C@H]1CNC[C@@H]2COS[C@H]21
C 0.867 -2.417 -0.199
H -1.353 -1.188 0.759
C -0.446 -0.671 -1.656
C -0.686 0.844 0.861
O 1.717 1.484 1.663
H -2.477 0.592 -0.330
N -0.892 0.718 -1.656
H 1.356 3.479 0.433
O 1.466 -2.414 1.104
H 1.303 -0.364 -0.453
C -1.526 1.127 -0.407
H -1.330 -1.316 -1.664
H -1.749 2.189 -0.475
C -0.400 -0.655 0.813
H 1.645 -2.749 -0.883
H 0.103 -0.858 -2.579
H -1.316 1.069 1.731
B 0.597 1.780 0.955
H 0.025 -3.117 -0.226
S 0.565 -1.438 2.143
C 0.408 -0.996 -0.435
H 1.675 0.602 2.061
H -0.108 1.331 -1.844
O 0.556 2.969 0.284

Vibrational wavenumbers, cm⁻¹: 55, 96, 102, 177, 183, 247, 265, 324, 343, 385, 400, 444, 489, 510, 588, 597, 635, 670, 697, 753, 753, 789, 822, 884, 918, 934, 992, 1010, 1024, 1034, 1083, 1101, 1104, 1124, 1134, 1168, 1201, 1211, 1242, 1264, 1280, 1307, 1319, 1347, 1362, 1376, 1388, 1401, 1425, 1434, 1488, 1496, 1500, 1511, 3003, 3010, 3016, 3021, 3028, 3035, 3091, 3120, 3120, 3521, 3658, 3844
Zero-point energy: 520 kJ/mol
Entropy at 298.15 K (vibrations below 60 cm^-1 counted as 60): 430.7 J/(mol K)
Rotational constants (GHz): 1.155, 0.765, 0.558